Relaxed molecules, computed positions (Å). Atoms in the order of the SMILES, hydrogens last

C=C(/C=C/B(O)O)N(C)C:

22
C=C(/C=C/B(O)O)N(C)C
C 1.670 -1.339 1.120
C 0.633 -0.623 0.638
C 0.769 0.004 -0.684
C 0.055 1.044 -1.148
B 0.326 1.668 -2.539
O 1.312 1.127 -3.323
O -0.442 2.736 -2.920
N -0.536 -0.346 1.366
C -1.769 -0.808 0.739
C -0.503 -0.723 2.762
H 2.564 -1.436 0.524
H 1.664 -1.795 2.097
H 1.561 -0.405 -1.302
H -0.714 1.466 -0.511
H 1.435 1.549 -4.172
H -0.241 3.096 -3.783
H -2.619 -0.330 1.223
H -1.880 -1.896 0.836
H -1.779 -0.554 -0.315
H -0.467 -1.811 2.907
H -1.404 -0.346 3.243
H 0.365 -0.278 3.244

Bonds of each atom but hydrogen, with their lengths:
C1: C2 1.349, H11 1.079, H12 1.078
C2: C1 1.349, C3 1.469, N8 1.405
C3: C2 1.469, C4 1.344, H13 1.085
C4: C3 1.344, B5 1.548, H14 1.084
B5: C4 1.548, O6 1.371, O7 1.370
O6: B5 1.371, H15 0.956
O7: B5 1.370, H16 0.956
N8: C2 1.405, C9 1.458, C10 1.446
C9: N8 1.458, H17 1.089, H18 1.098, H19 1.084
C10: N8 1.446, H20 1.098, H21 1.089, H22 1.088

Double bonds: C1=C2, C3=C4

Br[C@H]1OCOO1:

9
Br[C@H]1OCOO1
Br -1.189 1.490 -1.712
C -0.514 0.929 0.050
O -0.843 -0.386 0.294
C 0.379 -1.104 0.192
O 1.256 -0.241 -0.482
O 0.866 1.022 0.130
H -0.945 1.616 0.768
H 0.738 -1.340 1.194
H 0.252 -1.984 -0.432

Bonds of each atom but hydrogen, with their lengths:
Br1: C2 1.968
C2: Br1 1.968, O3 1.377, O6 1.385, H7 1.083
O3: C2 1.377, C4 1.421
C4: O3 1.421, O5 1.403, H8 1.090, H9 1.086
O5: C4 1.403, O6 1.457
O6: C2 1.385, O5 1.457